Computed effects of one substituent (gas phase, 298.15 K, ±2 kJ/mol)

Bond dissociation enthalpy:

{"substituent": "acetyl", "molecule": "CC(=O)C1CCN(Cl)CC1", "product": "CC(=O)C1[CH]CN(Cl)CC1 + [H]", "bond_dissociation_enthalpy_kj_per_mol": 414.4}
{"substituent": "cyano", "molecule": "N#CC1CCN(Cl)CC1", "product": "N#CC1[CH]CN(Cl)CC1 + [H]", "bond_dissociation_enthalpy_kj_per_mol": 426.4}
{"substituent": "methoxy", "molecule": "COC1CCN(Cl)CC1", "product": "COC1[CH]CN(Cl)CC1 + [H]", "bond_dissociation_enthalpy_kj_per_mol": 421.9}
{"substituent": "tert-butyl", "molecule": "CC(C)(C)C1CCN(Cl)CC1", "product": "CC(C)(C)C1[CH]CN(Cl)CC1 + [H]", "bond_dissociation_enthalpy_kj_per_mol": 417.0}
{"substituent": "acetoxy", "molecule": "CC(=O)OC1CCN(Cl)CC1", "product": "CC(=O)OC1[CH]CN(Cl)CC1 + [H]", "bond_dissociation_enthalpy_kj_per_mol": 423.5}
{"substituent": "methyl", "molecule": "CC1CCN(Cl)CC1", "product": "CC1[CH]CN(Cl)CC1 + [H]", "bond_dissociation_enthalpy_kj_per_mol": 419.1}
{"substituent": "fluoro", "molecule": "FC1CCN(Cl)CC1", "product": "FC1[CH]CN(Cl)CC1 + [H]", "bond_dissociation_enthalpy_kj_per_mol": 425.5}
{"substituent": "ethynyl", "molecule": "C#CC1CCN(Cl)CC1", "product": "C#CC1[CH]CN(Cl)CC1 + [H]", "bond_dissociation_enthalpy_kj_per_mol": 424.2}
{"substituent": "ethyl", "molecule": "CCC1CCN(Cl)CC1", "product": "CCC1[CH]CN(Cl)CC1 + [H]", "bond_dissociation_enthalpy_kj_per_mol": 419.6}
{"substituent": "hydroxy", "molecule": "OC1CCN(Cl)CC1", "product": "OC1[CH]CN(Cl)CC1 + [H]", "bond_dissociation_enthalpy_kj_per_mol": 422.4}
{"substituent": "chloro", "molecule": "ClC1CCN(Cl)CC1", "product": "ClC1[CH]CN(Cl)CC1 + [H]", "bond_dissociation_enthalpy_kj_per_mol": 416.7}
{"substituent": "methylthio", "molecule": "CSC1CCN(Cl)CC1", "product": "CSC1[CH]CN(Cl)CC1 + [H]", "bond_dissociation_enthalpy_kj_per_mol": 413.4}
{"substituent": "trifluoromethyl", "molecule": "FC(F)(F)C1CCN(Cl)CC1", "product": "FC(F)(F)C1[CH]CN(Cl)CC1 + [H]", "bond_dissociation_enthalpy_kj_per_mol": 424.3}
{"substituent": "formyl", "molecule": "O=CC1CCN(Cl)CC1", "product": "O=CC1[CH]CN(Cl)CC1 + [H]", "bond_dissociation_enthalpy_kj_per_mol": 421.3}
{"substituent": "dimethylamino", "molecule": "CN(C)C1CCN(Cl)CC1", "product": "CN(C)C1[CH]CN(Cl)CC1 + [H]", "bond_dissociation_enthalpy_kj_per_mol": 417.9}
{"substituent": "phenyl", "molecule": "ClN1CCC(c2ccccc2)CC1", "product": "ClN1C[CH]C(c2ccccc2)CC1 + [H]", "bond_dissociation_enthalpy_kj_per_mol": 419.2}
{"substituent": "mercapto", "molecule": "SC1CCN(Cl)CC1", "product": "SC1[CH]CN(Cl)CC1 + [H]", "bond_dissociation_enthalpy_kj_per_mol": 418.4}
{"substituent": "methoxycarbonyl", "molecule": "COC(=O)C1CCN(Cl)CC1", "product": "COC(=O)C1[CH]CN(Cl)CC1 + [H]", "bond_dissociation_enthalpy_kj_per_mol": 422.7}
{"substituent": "vinyl", "molecule": "C=CC1CCN(Cl)CC1", "product": "C=CC1[CH]CN(Cl)CC1 + [H]", "bond_dissociation_enthalpy_kj_per_mol": 421.3}
{"substituent": "hydroxymethyl", "molecule": "OCC1CCN(Cl)CC1", "product": "OCC1[CH]CN(Cl)CC1 + [H]", "bond_dissociation_enthalpy_kj_per_mol": 417.9}
{"substituent": "nitro", "molecule": "O=[N+]([O-])C1CCN(Cl)CC1", "product": "O=[N+]([O-])C1[CH]CN(Cl)CC1 + [H]", "bond_dissociation_enthalpy_kj_per_mol": 423.5}
{"substituent": "carbamoyl", "molecule": "NC(=O)C1CCN(Cl)CC1", "product": "NC(=O)C1[CH]CN(Cl)CC1 + [H]", "bond_dissociation_enthalpy_kj_per_mol": 420.8}
{"substituent": "cyclopropyl", "molecule": "ClN1CCC(C2CC2)CC1", "product": "ClN1C[CH]C(C2CC2)CC1 + [H]", "bond_dissociation_enthalpy_kj_per_mol": 420.7}
{"substituent": "benzyl", "molecule": "ClN1CCC(Cc2ccccc2)CC1", "product": "ClN1C[CH]C(Cc2ccccc2)CC1 + [H]", "bond_dissociation_enthalpy_kj_per_mol": 421.1}
{"substituent": "acetamido", "molecule": "CC(=O)NC1CCN(Cl)CC1", "product": "CC(=O)NC1[CH]CN(Cl)CC1 + [H]", "bond_dissociation_enthalpy_kj_per_mol": 421.8}
{"substituent": "bromo", "molecule": "ClN1CCC(Br)CC1", "product": "ClN1C[CH]C(Br)CC1 + [H]", "bond_dissociation_enthalpy_kj_per_mol": 408.0}
{"substituent": "carboxy", "molecule": "O=C(O)C1CCN(Cl)CC1", "product": "O=C(O)C1[CH]CN(Cl)CC1 + [H]", "bond_dissociation_enthalpy_kj_per_mol": 422.2}
{"substituent": "aminomethyl", "molecule": "NCC1CCN(Cl)CC1", "product": "NCC1[CH]CN(Cl)CC1 + [H]", "bond_dissociation_enthalpy_kj_per_mol": 419.5}
{"substituent": "methylsulfonyl", "molecule": "CS(=O)(=O)C1CCN(Cl)CC1", "product": "CS(=O)(=O)C1[CH]CN(Cl)CC1 + [H]", "bond_dissociation_enthalpy_kj_per_mol": 416.2}
{"substituent": "isopropyl", "molecule": "CC(C)C1CCN(Cl)CC1", "product": "CC(C)C1[CH]CN(Cl)CC1 + [H]", "bond_dissociation_enthalpy_kj_per_mol": 417.9}
{"substituent": "amino", "molecule": "NC1CCN(Cl)CC1", "product": "NC1[CH]CN(Cl)CC1 + [H]", "bond_dissociation_enthalpy_kj_per_mol": 421.7}
{"substituent": "H", "molecule": "ClN1CCCCC1", "product": "ClN1C[CH]CCC1 + [H]", "bond_dissociation_enthalpy_kj_per_mol": 419.5}

{"substituent": "nitro", "molecule": "CC(C)C(C)CC[N+](=O)[O-]", "product": "CC(C)C(C)C[CH][N+](=O)[O-] + [H]", "bond_dissociation_enthalpy_kj_per_mol": 401.7}
{"substituent": "carboxy", "molecule": "CC(C)C(C)CCC(=O)O", "product": "CC(C)C(C)C[CH]C(=O)O + [H]", "bond_dissociation_enthalpy_kj_per_mol": 390.4}
{"substituent": "H", "molecule": "CCC(C)C(C)C", "product": "[CH2]CC(C)C(C)C + [H]", "bond_dissociation_enthalpy_kj_per_mol": 422.9}
{"substituent": "tert-butyl", "molecule": "CC(C)C(C)CCC(C)(C)C", "product": "CC(C)C(C)C[CH]C(C)(C)C + [H]", "bond_dissociation_enthalpy_kj_per_mol": 412.7}
{"substituent": "hydroxymethyl", "molecule": "CC(C)C(C)CCCO", "product": "CC(C)C(C)C[CH]CO + [H]", "bond_dissociation_enthalpy_kj_per_mol": 411.4}
{"substituent": "methyl", "molecule": "CCCC(C)C(C)C", "product": "C[CH]CC(C)C(C)C + [H]", "bond_dissociation_enthalpy_kj_per_mol": 410.7}
{"substituent": "cyclopropyl", "molecule": "CC(C)C(C)CCC1CC1", "product": "CC(C)C(C)C[CH]C1CC1 + [H]", "bond_dissociation_enthalpy_kj_per_mol": 402.5}
{"substituent": "ethynyl", "molecule": "C#CCCC(C)C(C)C", "product": "C#C[CH]CC(C)C(C)C + [H]", "bond_dissociation_enthalpy_kj_per_mol": 370.0}
{"substituent": "acetamido", "molecule": "CC(=O)NCCC(C)C(C)C", "product": "CC(=O)N[CH]CC(C)C(C)C + [H]", "bond_dissociation_enthalpy_kj_per_mol": 394.6}
{"substituent": "amino", "molecule": "CC(C)C(C)CCN", "product": "CC(C)C(C)C[CH]N + [H]", "bond_dissociation_enthalpy_kj_per_mol": 382.1}
{"substituent": "methoxy", "molecule": "COCCC(C)C(C)C", "product": "CO[CH]CC(C)C(C)C + [H]", "bond_dissociation_enthalpy_kj_per_mol": 395.9}
{"substituent": "acetoxy", "molecule": "CC(=O)OCCC(C)C(C)C", "product": "CC(=O)O[CH]CC(C)C(C)C + [H]", "bond_dissociation_enthalpy_kj_per_mol": 407.0}
{"substituent": "dimethylamino", "molecule": "CC(C)C(C)CCN(C)C", "product": "CC(C)C(C)C[CH]N(C)C + [H]", "bond_dissociation_enthalpy_kj_per_mol": 384.8}
{"substituent": "chloro", "molecule": "CC(C)C(C)CCCl", "product": "CC(C)C(C)C[CH]Cl + [H]", "bond_dissociation_enthalpy_kj_per_mol": 405.7}
{"substituent": "methoxycarbonyl", "molecule": "COC(=O)CCC(C)C(C)C", "product": "COC(=O)[CH]CC(C)C(C)C + [H]", "bond_dissociation_enthalpy_kj_per_mol": 388.3}
{"substituent": "cyano", "molecule": "CC(C)C(C)CCC#N", "product": "CC(C)C(C)C[CH]C#N + [H]", "bond_dissociation_enthalpy_kj_per_mol": 387.7}
{"substituent": "phenyl", "molecule": "CC(C)C(C)CCc1ccccc1", "product": "CC(C)C(C)C[CH]c1ccccc1 + [H]", "bond_dissociation_enthalpy_kj_per_mol": 367.3}
{"substituent": "mercapto", "molecule": "CC(C)C(C)CCS", "product": "CC(C)C(C)C[CH]S + [H]", "bond_dissociation_enthalpy_kj_per_mol": 389.6}
{"substituent": "hydroxy", "molecule": "CC(C)C(C)CCO", "product": "CC(C)C(C)C[CH]O + [H]", "bond_dissociation_enthalpy_kj_per_mol": 395.4}
{"substituent": "aminomethyl", "molecule": "CC(C)C(C)CCCN", "product": "CC(C)C(C)C[CH]CN + [H]", "bond_dissociation_enthalpy_kj_per_mol": 411.7}
{"substituent": "methylsulfonyl", "molecule": "CC(C)C(C)CCS(C)(=O)=O", "product": "CC(C)C(C)C[CH]S(C)(=O)=O + [H]", "bond_dissociation_enthalpy_kj_per_mol": 415.6}
{"substituent": "ethyl", "molecule": "CCCCC(C)C(C)C", "product": "CC[CH]CC(C)C(C)C + [H]", "bond_dissociation_enthalpy_kj_per_mol": 411.7}
{"substituent": "benzyl", "molecule": "CC(C)C(C)CCCc1ccccc1", "product": "CC(C)C(C)C[CH]Cc1ccccc1 + [H]", "bond_dissociation_enthalpy_kj_per_mol": 412.1}
{"substituent": "bromo", "molecule": "CC(C)C(C)CCBr", "product": "CC(C)C(C)C[CH]Br + [H]", "bond_dissociation_enthalpy_kj_per_mol": 411.1}
{"substituent": "trifluoromethyl", "molecule": "CC(C)C(C)CCC(F)(F)F", "product": "CC(C)C(C)C[CH]C(F)(F)F + [H]", "bond_dissociation_enthalpy_kj_per_mol": 423.4}
{"substituent": "formyl", "molecule": "CC(C)C(C)CCC=O", "product": "CC(C)C(C)C[CH]C=O + [H]", "bond_dissociation_enthalpy_kj_per_mol": 375.3}
{"substituent": "vinyl", "molecule": "C=CCCC(C)C(C)C", "product": "C=C[CH]CC(C)C(C)C + [H]", "bond_dissociation_enthalpy_kj_per_mol": 355.1}
{"substituent": "methylthio", "molecule": "CSCCC(C)C(C)C", "product": "CS[CH]CC(C)C(C)C + [H]", "bond_dissociation_enthalpy_kj_per_mol": 384.9}
{"substituent": "carbamoyl", "molecule": "CC(C)C(C)CCC(N)=O", "product": "CC(C)C(C)C[CH]C(N)=O + [H]", "bond_dissociation_enthalpy_kj_per_mol": 392.0}
{"substituent": "isopropyl", "molecule": "CC(C)CCC(C)C(C)C", "product": "CC(C)[CH]CC(C)C(C)C + [H]", "bond_dissociation_enthalpy_kj_per_mol": 413.6}
{"substituent": "fluoro", "molecule": "CC(C)C(C)CCF", "product": "CC(C)C(C)C[CH]F + [H]", "bond_dissociation_enthalpy_kj_per_mol": 413.8}
{"substituent": "acetyl", "molecule": "CC(=O)CCC(C)C(C)C", "product": "CC(=O)[CH]CC(C)C(C)C + [H]", "bond_dissociation_enthalpy_kj_per_mol": 378.8}

Proton affinity:

{"substituent": "benzyl", "molecule": "CCC(N)(C#N)Cc1ccccc1", "product": "CCC([NH3+])(C#N)Cc1ccccc1", "proton_affinity_kj_per_mol": 889.4}
{"substituent": "ethynyl", "molecule": "C#CC(N)(C#N)CC", "product": "C#CC([NH3+])(C#N)CC", "proton_affinity_kj_per_mol": 852.0}
{"substituent": "4-aminophenyl", "molecule": "CCC(N)(C#N)c1ccc(N)cc1", "product": "CCC([NH3+])(C#N)c1ccc(N)cc1", "proton_affinity_kj_per_mol": 897.4}
{"substituent": "4-methylphenyl", "molecule": "CCC(N)(C#N)c1ccc(C)cc1", "product": "CCC([NH3+])(C#N)c1ccc(C)cc1", "proton_affinity_kj_per_mol": 884.8}
{"substituent": "4-fluorophenyl", "molecule": "CCC(N)(C#N)c1ccc(F)cc1", "product": "CCC([NH3+])(C#N)c1ccc(F)cc1", "proton_affinity_kj_per_mol": 866.5}
{"substituent": "isopropenyl", "molecule": "C=C(C)C(N)(C#N)CC", "product": "C=C(C)C([NH3+])(C#N)CC", "proton_affinity_kj_per_mol": 870.9}
{"substituent": "H", "molecule": "CCC(N)C#N", "product": "CCC([NH3+])C#N", "proton_affinity_kj_per_mol": 848.8}